Hydrolysis of the C(=O)-N bond with O by substituent (computed, isolated molecules, 298.15 K, ±2 kJ/mol)

substituent,molecule,product,reaction enthalpy (kJ/mol)
H,CC(C)(C)NC(=O)O,CC(C)(C)N + O=C(O)O,33.8
4-fluorophenyl,CC(C)(C)N(C(=O)O)c1ccc(F)cc1,CC(C)(C)Nc1ccc(F)cc1 + O=C(O)O,16.1
trifluoromethoxy,CC(C)(C)N(OC(F)(F)F)C(=O)O,CC(C)(C)NOC(F)(F)F + O=C(O)O,-21.5
ethyl,CCN(C(=O)O)C(C)(C)C,CCNC(C)(C)C + O=C(O)O,23.2
mercapto,CC(C)(C)N(S)C(=O)O,CC(C)(C)NS + O=C(O)O,-7.4
silyl,CC(C)(C)N([SiH3])C(=O)O,CC(C)(C)N[SiH3] + O=C(O)O,13.0
cyanomethyl,CC(C)(C)N(CC#N)C(=O)O,CC(C)(C)NCC#N + O=C(O)O,16.4
phenyl,CC(C)(C)N(C(=O)O)c1ccccc1,CC(C)(C)Nc1ccccc1 + O=C(O)O,15.8
propargyl,C#CCN(C(=O)O)C(C)(C)C,C#CCNC(C)(C)C + O=C(O)O,22.6